**Effects of one substituent (computed, gas phase, 298.15 K, machine-learned potential, ±0.6 kcal/mol)**

Bond dissociation enthalpy

substituent: molecule; product; bond dissociation enthalpy (kcal/mol)
- formyl: O=CCSCCCO; [CH2]C=O + OCCC[S]; 67.8
- carboxymethyl: O=C(O)CCSCCCO; [CH2]CC(=O)O + OCCC[S]; 73.9
- H: CSCCCO; [CH3] + OCCC[S]; 74.0
- difluoromethyl: OCCCSCC(F)F; OCCC[S] + [CH2]C(F)F; 74.6
- cyanomethyl: N#CCCSCCCO; [CH2]CC#N + OCCC[S]; 74.8
- methylsulfonyl: CS(=O)(=O)CSCCCO; [CH2]S(C)(=O)=O + OCCC[S]; 77.0

substituent: molecule; product; bond dissociation enthalpy (kcal/mol)
- H: C=CCCOC(C)=O; C=CC[CH]OC(C)=O + [H]; 98.3
- acetyl: C=CCCOC(=O)CC(C)=O; C=CC[CH]OC(=O)CC(C)=O + [H]; 98.6
- methoxy: C=CCCOC(=O)COC; C=CC[CH]OC(=O)COC + [H]; 98.6
- ethynyl: C#CCC(=O)OCCC=C; C#CCC(=O)O[CH]CC=C + [H]; 98.7
- oxiranyl: C=CCCOC(=O)CC1CO1; C=CC[CH]OC(=O)CC1CO1 + [H]; 98.7
- carbamoyl: C=CCCOC(=O)CC(N)=O; C=CC[CH]OC(=O)CC(N)=O + [H]; 99.1
- phenyl: C=CCCOC(=O)Cc1ccccc1; C=CC[CH]OC(=O)Cc1ccccc1 + [H]; 99.4

Proton affinity

substituent: molecule; product; proton affinity (kcal/mol)
- nitro: COC(=O)c1cccc(NC[N+](=O)[O-])c1; COC(=O)c1cccc([NH2+]C[N+](=O)[O-])c1; 200.7
- cyano: COC(=O)c1cccc(NCC#N)c1; COC(=O)c1cccc([NH2+]CC#N)c1; 204.2
- fluoro: COC(=O)c1cccc(NCF)c1; COC(=O)c1cccc([NH2+]CF)c1; 205.4
- bromo: COC(=O)c1cccc(NCBr)c1; COC(=O)c1cccc([NH2+]CBr)c1; 206.5
- trifluoromethyl: COC(=O)c1cccc(NCC(F)(F)F)c1; COC(=O)c1cccc([NH2+]CC(F)(F)F)c1; 208.0
- mercapto: COC(=O)c1cccc(NCS)c1; COC(=O)c1cccc([NH2+]CS)c1; 213.3
- acetoxy: COC(=O)c1cccc(NCOC(C)=O)c1; COC(=O)c1cccc([NH2+]COC(C)=O)c1; 215.1
- ethynyl: C#CCNc1cccc(C(=O)OC)c1; C#CC[NH2+]c1cccc(C(=O)OC)c1; 216.0
- methoxy: COCNc1cccc(C(=O)OC)c1; COC[NH2+]c1cccc(C(=O)OC)c1; 216.0
- methylthio: COC(=O)c1cccc(NCSC)c1; COC(=O)c1cccc([NH2+]CSC)c1; 217.4
- carbamoyl: COC(=O)c1cccc(NCC(N)=O)c1; COC(=O)c1cccc([NH2+]CC(N)=O)c1; 220.0
- ethyl: CCCNc1cccc(C(=O)OC)c1; CCC[NH2+]c1cccc(C(=O)OC)c1; 220.7
- amino: COC(=O)c1cccc(NCN)c1; COC(=O)c1cccc([NH2+]CN)c1; 221.1
- isopropyl: COC(=O)c1cccc(NCC(C)C)c1; COC(=O)c1cccc([NH2+]CC(C)C)c1; 221.3
- cyclopropyl: COC(=O)c1cccc(NCC2CC2)c1; COC(=O)c1cccc([NH2+]CC2CC2)c1; 221.7
- phenyl: COC(=O)c1cccc(NCc2ccccc2)c1; COC(=O)c1cccc([NH2+]Cc2ccccc2)c1; 222.1
- acetamido: COC(=O)c1cccc(NCNC(C)=O)c1; COC(=O)c1cccc([NH2+]CNC(C)=O)c1; 222.6
- hydroxymethyl: COC(=O)c1cccc(NCCO)c1; COC(=O)c1cccc([NH2+]CCO)c1; 223.0
- tert-butyl: COC(=O)c1cccc(NCC(C)(C)C)c1; COC(=O)c1cccc([NH2+]CC(C)(C)C)c1; 223.0
- aminomethyl: COC(=O)c1cccc(NCCN)c1; COC(=O)c1cccc([NH2+]CCN)c1; 225.8